## Electron affinities of radicals (computed, isolated molecules, 298.15 K, ±0.02 eV)

radical: anion, electron affinity (eV)
CO[C](O)C(=O)OCO: CO[C-](O)C(=O)OCO, 1.404
COC([O])C(=O)OCO: COC([O-])C(=O)OCO, 3.026